**Reaction energies, calculated (isolated molecules, 298.15 K, machine-learned potential, ±0.8 kcal/mol)**

| reaction | type | ΔH (kcal/mol) | Gibbs energy of reaction (kcal/mol) |
| --- | --- | --- | --- |
| CN(C)c1cc(=O)[nH]c(=O)[nH]1 + nitric acid (O[N+](=O)[O-]) = CN(C)c1[nH]c(=O)[nH]c(=O)c1[N+](=O)[O-] + water (O) | nitration of the aromatic ring with nitric acid | -20.1 | -18.3 |
| CN(C)c1cc(=O)[nH]c(=O)[nH]1 + chlorine (ClCl) = CN(CCl)c1cc(=O)[nH]c(=O)[nH]1 + hydrogen chloride (Cl) | chlorination of a saturated carbon | -30.2 | -29.4 |
| CS(=O)C(CBr)CC=O + hydrogen ([H][H]) = CS(=O)C(CBr)CCO | hydrogenation of the C=O bond | -17.1 | -7.6 |
| CS(=O)C(CBr)CC=O + chlorine (ClCl) = CS(=O)C(Cl)(CBr)CC=O + hydrogen chloride (Cl) | chlorination of a saturated carbon | -25.5 | -24.5 |
| Nc1cnc(Cc2ccccc2)nc1 + nitric acid (O[N+](=O)[O-]) = Nc1cnc(Cc2ccc([N+](=O)[O-])cc2)nc1 + water (O) | nitration of the aromatic ring with nitric acid | -31.6 | -30.0 |
| Nc1cnc(Cc2ccccc2)nc1 + methane (C) = toluene (Cc1ccccc1) + Cc1ncc(N)cn1 | exchange of groups with methane | 2.6 | -1.1 |
| C#CCCOCc1ccccc1 + chlorine (ClCl) = C#CCCOCc1ccccc1Cl + hydrogen chloride (Cl) | chlorination of the aromatic ring | -29.5 | -28.3 |
| C#CCCOCc1ccccc1 + nitric acid (O[N+](=O)[O-]) = C#CCCOCc1cccc([N+](=O)[O-])c1 + water (O) | nitration of the aromatic ring with nitric acid | -31.1 | -28.8 |
| Cc1ccc2ccc(C#N)nc2c1 + chlorine (ClCl) = N#Cc1ccc2ccc(CCl)cc2n1 + hydrogen chloride (Cl) | chlorination of a saturated carbon | -26.3 | -25.5 |
| Cc1ccc2ccc(C#N)nc2c1 + water (O) = Cc1ccc2ccc(C(N)=O)nc2c1 | addition of water to the C≡N bond | -24.4 | -13.1 |
| CCc1cc2cccc(O)c2[nH]1 + chlorine (ClCl) = CC(Cl)c1cc2cccc(O)c2[nH]1 + hydrogen chloride (Cl) | chlorination of a saturated carbon | -30.4 | -29.4 |
| CCc1cc2cccc(O)c2[nH]1 + chlorine (ClCl) = CCc1cc2cc(Cl)cc(O)c2[nH]1 + hydrogen chloride (Cl) | chlorination of the aromatic ring | -29.5 | -29.0 |
| CN(C)c1cccc(S(=O)(=O)NCC#N)c1 + nitric acid (O[N+](=O)[O-]) = CN(C)c1cc(S(=O)(=O)NCC#N)ccc1[N+](=O)[O-] + water (O) | nitration of the aromatic ring with nitric acid | -23.6 | -21.5 |
| CN(C)c1cccc(S(=O)(=O)NCC#N)c1 + chlorine (ClCl) = CN(C)c1ccc(Cl)c(S(=O)(=O)NCC#N)c1 + hydrogen chloride (Cl) | chlorination of the aromatic ring | -27.5 | -26.5 |
| CC(=O)OCC=CCS + hydrogen chloride (Cl) = CC(=O)OCCC(Cl)CS | addition of hydrogen chloride to the C=C bond | -16.1 | -5.5 |
| CC(=O)OCC=CCS + hydrogen bromide (Br) = CC(=O)OCC(Br)CCS | addition of hydrogen bromide to the C=C bond | -17.2 | -6.5 |